# Calculated electron affinities of radicals (isolated molecules, 298.15 K, ±1.9 kJ/mol)

| radical | anion | electron affinity (kJ/mol) |
| --- | --- | --- |
| CCCCCC[NH] | CCCCCC[NH-] | 69.9 |
| [CH2]C(=O)NCCCCC | [CH2-]C(=O)NCCCCC | 149.1 |
| [CH2]C(=O)NCCCC | [CH2-]C(=O)NCCCC | 151.5 |
| CCCCC[S] | CCCCC[S-] | 195.7 |
| CCCC[N]C(C)=O | CCCC[N-]C(C)=O | 255.2 |
| CCCCC[N]C(C)=O | CCCCC[N-]C(C)=O | 257.0 |